Effects of one substituent (computed, isolated molecules, 298.15 K, from a machine-learned potential, ±0.6 kcal/mol):

**Bond dissociation enthalpy**

substituent: molecule, product, bond dissociation enthalpy (kcal/mol)
- propynyl: CC#CCC(=O)N(C)CC1CCC1, CC#CCC(=O)N(C)[CH]C1CCC1 + [H], 93.2
- acetamido: CC(=O)NCC(=O)N(C)CC1CCC1, CC(=O)NCC(=O)N(C)[CH]C1CCC1 + [H], 93.8
- methylsulfonyl: CN(CC1CCC1)C(=O)CS(C)(=O)=O, CN([CH]C1CCC1)C(=O)CS(C)(=O)=O + [H], 93.9
- 4-methoxyphenyl: COc1ccc(CC(=O)N(C)CC2CCC2)cc1, COc1ccc(CC(=O)N(C)[CH]C2CCC2)cc1 + [H], 93.9
- nitro: CN(CC1CCC1)C(=O)C[N+](=O)[O-], CN([CH]C1CCC1)C(=O)C[N+](=O)[O-] + [H], 94.3

- dimethylamino: CN(C)c1ccc(CO)nc1, CN(C)c1c[c]c(CO)nc1 + [H], 112.6
- aminomethyl: NCc1ccc(CO)nc1, NCc1c[c]c(CO)nc1 + [H], 113.0
- methylthio: CSc1ccc(CO)nc1, CSc1c[c]c(CO)nc1 + [H], 113.1
- mercapto: OCc1ccc(S)cn1, OCc1[c]cc(S)cn1 + [H], 113.3
- trifluoromethyl: OCc1ccc(C(F)(F)F)cn1, OCc1[c]cc(C(F)(F)F)cn1 + [H], 113.9

**Deprotonation enthalpy**

substituent: molecule, product, deprotonation enthalpy (kcal/mol)
- nitro: NCc1cccc(C(=O)NC[N+](=O)[O-])c1, NCc1cccc(C(=O)N[CH-][N+](=O)[O-])c1, 341.7
- formyl: NCc1cccc(C(=O)NCC=O)c1, NCc1cccc(C(=O)N[CH-]C=O)c1, 346.0
- acetyl: CC(=O)CNC(=O)c1cccc(CN)c1, CC(=O)[CH-]NC(=O)c1cccc(CN)c1, 348.6
- carboxy: NCc1cccc(C(=O)NCC(=O)O)c1, NCc1cccc(C(=O)N[CH-]C(=O)O)c1, 351.8
- cyano: N#CCNC(=O)c1cccc(CN)c1, N#C[CH-]NC(=O)c1cccc(CN)c1, 354.6